Reaction enthalpies from bond strengths (calculated, gas phase, 298.15 K, bond dissociation enthalpies in kJ/mol, ±3 kJ/mol):

O=CCOC(=O)c1cccc(C2CC2)c1 + methane, C → CC(=O)c1cccc(C2CC2)c1 + O=CCO; broken C-O in O=CCOC(=O)c1cccc(C2CC2)c1 418.3, C-H in methane, C 438.0; formed C-C in CC(=O)c1cccc(C2CC2)c1 355.2, O-H in O=CCO 454.2; ΔH 856.3 - 809.4 = 46.9 kJ/mol

O=CCOC(=O)c1cccc(Cl)c1 + hydrogen chloride, Cl → O=CCOC(=O)c1cc(Cl)ccc1Cl + hydrogen, [H][H]; broken C-H in O=CCOC(=O)c1cccc(Cl)c1 479.3, Cl-H in hydrogen chloride, Cl 431.1; formed C-Cl in O=CCOC(=O)c1cc(Cl)ccc1Cl 390.3, H-H in hydrogen, [H][H] 435.4; ΔH 910.4 - 825.7 = 84.7 kJ/mol

O=Cc1cccc(C(=O)OCCl)c1 + ammonia, N → formamide, NC=O + O=C(OCCl)c1ccccc1; broken C-C in O=Cc1cccc(C(=O)OCCl)c1 413.4, N-H in ammonia, N 448.6; formed C-N in formamide, NC=O 416.0, C-H in O=C(OCCl)c1ccccc1 467.8; ΔH 862.0 - 883.8 = -21.8 kJ/mol

O=Cc1cccc(C(=O)OC[N+](=O)[O-])c1 + chlorine, ClCl → O=C(OC[N+](=O)[O-])c1cccc(Cl)c1 + O=CCl; broken C-C in O=Cc1cccc(C(=O)OC[N+](=O)[O-])c1 412.9, Cl-Cl in chlorine, ClCl 242.0; formed C-Cl in O=C(OC[N+](=O)[O-])c1cccc(Cl)c1 403.9, C-Cl in O=CCl 347.1; ΔH 654.9 - 751.0 = -96.1 kJ/mol